**Proton affinities (computed, isolated molecules, 298.15 K, ±1.8 kJ/mol)**

CC(=O)ON1CCCO1:

ion formed	atom	proton affinity (kJ/mol)
CC(=O)O[NH+]1CCCO1	N	887

CCN1CCCO1:

ion formed	atom	proton affinity (kJ/mol)
CC[NH+]1CCCO1	N	938
CCN1CCC[OH+]1	O	830

CN1CCCO1:

ion formed	atom	proton affinity (kJ/mol)
C[NH+]1CCCO1	N	927
CN1CCC[OH+]1	O	823

COCN1CCCO1:

ion formed	atom	proton affinity (kJ/mol)
COC[NH+]1CCCO1	N	929
COCN1CCC[OH+]1	O	845

CON1CCCO1:

ion formed	atom	proton affinity (kJ/mol)
CO[NH+]1CCCO1	N	883

CSN1CCCO1:

ion formed	atom	proton affinity (kJ/mol)
CS[NH+]1CCCO1	N	902
C[SH+]N1CCCO1	S	831

ClCN1CCCO1:

ion formed	atom	proton affinity (kJ/mol)
ClC[NH+]1CCCO1	N	890
ClCN1CCC[OH+]1	O	805

FC(F)(F)N1CCCO1:

ion formed	atom	proton affinity (kJ/mol)
FC(F)(F)[NH+]1CCCO1	N	835
FC(F)(F)N1CCC[OH+]1	O	758

FCN1CCCO1:

ion formed	atom	proton affinity (kJ/mol)
FC[NH+]1CCCO1	N	881
FCN1CCC[OH+]1	O	797

FN1CCCO1:

ion formed	atom	proton affinity (kJ/mol)
F[NH+]1CCCO1	N	817
FN1CCC[OH+]1	O	741

N#CCN1CCCO1:

ion formed	atom	proton affinity (kJ/mol)
N#CC[NH+]1CCCO1	N	874
[NH+]#CCN1CCCO1	N	801
N#CCN1CCC[OH+]1	O	789